**Bond strengths of CCc1ccn[nH]1, computed (isolated molecules, 298.15 K, ±1.8 kJ/mol)**

bond,radicals formed,bond dissociation enthalpy (kJ/mol)
C-C,[CH3] + [CH2]c1ccn[nH]1,323
C-C,[CH2]C + [c]1ccn[nH]1,459
C-H,[CH2]Cc1ccn[nH]1 + [H],424
C-H,C[CH]c1ccn[nH]1 + [H],365
C-H,CCc1[c]cn[nH]1 + [H],504
C-H,CCc1c[c]n[nH]1 + [H],490
N-H,CCC1=CC=N[N]1 + [H],439